Enthalpies of homolysis (computed, isolated molecules, 298.15 K, some bonds left out, machine-learned potential, ±2 kJ/mol)

c1cnc2c(n1)CCN2:

| bond | radicals formed | enthalpy of homolysis (kJ/mol) |
| --- | --- | --- |
| C-H | [c]1cnc2c(n1)CCN2 + hydrogen atom, [H] | 459.9 |
| C-H | [c]1cnc2c(n1)NCC2 + hydrogen atom, [H] | 454.7 |
| C-H | [CH]1CNc2nccnc21 + hydrogen atom, [H] | 349.2 |
| C-H | [CH]1Cc2nccnc2N1 + hydrogen atom, [H] | 380.3 |
| N-H | c1cnc2c(n1)CC[N]2 + hydrogen atom, [H] | 376.0 |

N#Cc1cnn[nH]1:

| bond | radicals formed | enthalpy of homolysis (kJ/mol) |
| --- | --- | --- |
| C-C | [C]#N + [c]1cnn[nH]1 | 576.5 |
| C-H | N#Cc1[c]nn[nH]1 + hydrogen atom, [H] | 506.6 |
| N-H | N#CC1=CN=N[N]1 + hydrogen atom, [H] | 455.4 |

COc1cc(-c2ccccc2)ccc1S(C)(=O)=O:

| bond | radicals formed | enthalpy of homolysis (kJ/mol) |
| --- | --- | --- |
| C-O | methyl radical, [CH3] + CS(=O)(=O)c1ccc(-c2ccccc2)cc1[O] | 277.4 |
| C-O | methoxy radical, C[O] + CS(=O)(=O)c1[c]cc(-c2ccccc2)cc1 | 427.2 |
| C-C | COc1c[c]ccc1S(C)(=O)=O + phenyl radical, [c]1ccccc1 | 495.2 |
| C-S | COc1[c]ccc(-c2ccccc2)c1 + C[S](=O)=O | 343.4 |
| C-S | COc1cc(-c2ccccc2)ccc1[S](=O)=O + methyl radical, [CH3] | 303.8 |
| C-H | [CH2]Oc1cc(-c2ccccc2)ccc1S(C)(=O)=O + hydrogen atom, [H] | 410.5 |
| C-H | COc1[c]c(-c2ccccc2)ccc1S(C)(=O)=O + hydrogen atom, [H] | 471.0 |
| C-H | COc1cc(-c2[c]cccc2)ccc1S(C)(=O)=O + hydrogen atom, [H] | 470.1 |
| C-H | COc1cc(-c2c[c]ccc2)ccc1S(C)(=O)=O + hydrogen atom, [H] | 471.8 |
| C-H | COc1cc(-c2cc[c]cc2)ccc1S(C)(=O)=O + hydrogen atom, [H] | 473.2 |
| C-H | COc1cc(-c2ccccc2)[c]cc1S(C)(=O)=O + hydrogen atom, [H] | 476.8 |
| C-H | COc1cc(-c2ccccc2)c[c]c1S(C)(=O)=O + hydrogen atom, [H] | 481.3 |
| C-H | [CH2]S(=O)(=O)c1ccc(-c2ccccc2)cc1OC + hydrogen atom, [H] | 436.0 |

C#CCS(=O)(=O)NCC(C)C:

| bond | radicals formed | enthalpy of homolysis (kJ/mol) |
| --- | --- | --- |
| C-C | [C]#C + [CH2]S(=O)(=O)NCC(C)C | 523.2 |
| C-S | C#C[CH2] + CC(C)CN[S](=O)=O | 253.7 |
| N-S | C#CC[S](=O)=O + CC(C)C[NH] | 318.6 |
| C-N | C#CCS([NH])(=O)=O + [CH2]C(C)C | 381.8 |
| C-C | C#CCS(=O)(=O)N[CH2] + isopropyl radical, C[CH]C | 359.1 |
| C-C | C#CCS(=O)(=O)NC[CH]C + methyl radical, [CH3] | 373.2 |
| C-H | [C]#CCS(=O)(=O)NCC(C)C + hydrogen atom, [H] | 560.0 |
| C-H | C#C[CH]S(=O)(=O)NCC(C)C + hydrogen atom, [H] | 381.6 |
| N-H | C#CCS(=O)(=O)[N]CC(C)C + hydrogen atom, [H] | 422.6 |
| C-H | C#CCS(=O)(=O)N[CH]C(C)C + hydrogen atom, [H] | 396.9 |
| C-H | C#CCS(=O)(=O)NC[C](C)C + hydrogen atom, [H] | 407.4 |
| C-H | C#CCS(=O)(=O)NCC([CH2])C + hydrogen atom, [H] | 426.2 |

CC(=O)CC(=NO)OC(C)=O:

| bond | radicals formed | enthalpy of homolysis (kJ/mol) |
| --- | --- | --- |
| C-C | methyl radical, [CH3] + CC(=O)OC(C[C]=O)=NO | 361.1 |
| C-C | acetyl radical, C[C]=O + [CH2]C(=NO)OC(C)=O | 298.8 |
| C-C | [CH2]C(C)=O + CC(=O)O[C]=NO | 405.4 |
| N-O | CC(=O)CC(=[N])OC(C)=O + hydroxyl radical, [OH] | 273.6 |
| C-O | CC(=O)C[C]=NO + CC([O])=O | 398.7 |
| C-O | CC(=O)CC([O])=NO + acetyl radical, C[C]=O | 280.5 |
| C-C | CC(=O)CC(=NO)O[C]=O + methyl radical, [CH3] | 399.7 |
| C-H | [CH2]C(=O)CC(=NO)OC(C)=O + hydrogen atom, [H] | 407.8 |
| C-H | CC(=O)[CH]C(=NO)OC(C)=O + hydrogen atom, [H] | 358.0 |
| O-H | CC(=O)CC(=N[O])OC(C)=O + hydrogen atom, [H] | 368.6 |
| C-H | [CH2]C(=O)OC(CC(C)=O)=NO + hydrogen atom, [H] | 419.8 |

CC(=O)NCC(C)C:

| bond | radicals formed | enthalpy of homolysis (kJ/mol) |
| --- | --- | --- |
| C-C | methyl radical, [CH3] + CC(C)CN[C]=O | 368.9 |
| C-N | acetyl radical, C[C]=O + CC(C)C[NH] | 402.7 |
| C-N | CC([NH])=O + [CH2]C(C)C | 402.9 |
| C-C | [CH2]NC(C)=O + isopropyl radical, C[CH]C | 343.8 |
| C-C | C[CH]CNC(C)=O + methyl radical, [CH3] | 373.2 |
| C-H | [CH2]C(=O)NCC(C)C + hydrogen atom, [H] | 411.9 |
| N-H | CC(=O)[N]CC(C)C + hydrogen atom, [H] | 447.8 |
| C-H | CC(=O)N[CH]C(C)C + hydrogen atom, [H] | 393.4 |
| C-H | C[C](C)CNC(C)=O + hydrogen atom, [H] | 407.9 |
| C-H | [CH2]C(C)CNC(C)=O + hydrogen atom, [H] | 425.7 |

COc1ccc(CO[N+](=O)[O-])cc1:

| bond | radicals formed | enthalpy of homolysis (kJ/mol) |
| --- | --- | --- |
| C-O | methyl radical, [CH3] + [O]c1ccc(CO[N+](=O)[O-])cc1 | 276.9 |
| C-O | methoxy radical, C[O] + O=[N+]([O-])OCc1cc[c]cc1 | 428.8 |
| C-C | COc1cc[c]cc1 + [CH2]O[N+](=O)[O-] | 435.2 |
| C-O | [CH2]c1ccc(OC)cc1 + [O][N+](=O)[O-] | 294.8 |
| C-H | [CH2]Oc1ccc(CO[N+](=O)[O-])cc1 + hydrogen atom, [H] | 409.8 |
| C-H | COc1[c]cc(CO[N+](=O)[O-])cc1 + hydrogen atom, [H] | 472.3 |
| C-H | COc1c[c]c(CO[N+](=O)[O-])cc1 + hydrogen atom, [H] | 473.8 |
| N-O | COc1ccc(C[O])cc1 + O=[N+][O-] | 175.7 |